Reaction thermochemistry (computed, isolated molecules, 298.15 K, ±2 kJ/mol):

reaction: type | reaction enthalpy (kJ/mol) | ΔG (kJ/mol)
- O=CCN=CCBr + O → OC(O)CN=CCBr: hydration of the carbonyl group | -44 | 6
- O=CCN=CCBr + C → C=NCC=O + CCBr: exchange of groups with methane | 26 | 18
- O=CCN=CCC1CC1 + O → OC(O)CN=CCC1CC1: hydration of the carbonyl group | -43 | 7
- O=CCN=CCC1CC1 + [H][H] → O=CCNCCC1CC1: hydrogenation of the C=N bond | -87 | -49
- O=CCN=CCF + C#N → N#CC(O)CN=CCF: addition of hydrogen cyanide to the carbonyl group | -69 | -20
- O=CCN=CCF + C → C=NCC=O + CCF: exchange of groups with methane | 18 | 12
- O=CCN=CCS + CO → COC(O)CN=CCS: addition of methanol to the carbonyl group | -55 | 4
- O=CCN=CCS + ClCl → O=CCN=CC(S)Cl + Cl: chlorination of a saturated carbon | -107 | -104
- O=CCN=CC[N+](=O)[O-] + OO → O=C(O)CN=CC[N+](=O)[O-] + O: oxidation of the C(=O)-H group with hydrogen peroxide | -368 | -362
- O=CCN=CC[N+](=O)[O-] + C → C=NCC=O + CC[N+](=O)[O-]: exchange of groups with methane | 16 | 8
- O=[N+]([O-])CC=NCF + ClCl → O=[N+]([O-])CC=NC(F)Cl + Cl: chlorination of a saturated carbon | -117 | -114
- O=[N+]([O-])CC=NCF + 3 [H][H] → NCC=NCF + 2 O: reduction of the nitro group with hydrogen | -447 | -433